Dissociation curves of O=COCCBr and Clc1ccccc1 (chlorobenzene), Br···Cl (calculated, gas phase, molecules kept rigid in the shapes that they have in contact, zero with the same shapes far apart, ±0.4 kJ/mol)

{"distance_angstrom": 3.67, "energy_kj_per_mol": -12}
{"distance_angstrom": 3.87, "energy_kj_per_mol": -18}
{"distance_angstrom": 4.07, "energy_kj_per_mol": -20}
{"distance_angstrom": 4.27, "energy_kj_per_mol": -19}
{"distance_angstrom": 4.47, "energy_kj_per_mol": -17}
{"distance_angstrom": 4.77, "energy_kj_per_mol": -13}
{"distance_angstrom": 5.07, "energy_kj_per_mol": -10}
{"distance_angstrom": 5.57, "energy_kj_per_mol": -6}
{"distance_angstrom": 6.07, "energy_kj_per_mol": -4}
{"distance_angstrom": 7.07, "energy_kj_per_mol": -1}
{"distance_angstrom": 8.07, "energy_kj_per_mol": 0}
{"distance_angstrom": 10.07, "energy_kj_per_mol": 0}